Conformers of CSCC(C)CSC (calculated, gas phase, atoms numbered as in the SMILES, hydrogens last, machine-learned potential, ±0.1 kcal/mol):

conformer: shape, energy above the lowest (kcal/mol)
1: C1-S2-C3-C4 -75°; S2-C3-C4-C5 -71°; C3-C4-C6-S7 -66°; C4-C6-S7-C8 -71°, 0.00
2: C1-S2-C3-C4 99°; S2-C3-C4-C5 62°; C3-C4-C6-S7 -62°; C4-C6-S7-C8 -71°, 0.39
3: C1-S2-C3-C4 -175°; S2-C3-C4-C5 -67°; C3-C4-C6-S7 -63°; C4-C6-S7-C8 -68°, 0.56
4: C1-S2-C3-C4 -75°; S2-C3-C4-C5 -69°; C3-C4-C6-S7 -68°; C4-C6-S7-C8 -178°, 0.65
5: C1-S2-C3-C4 -96°; S2-C3-C4-C5 60°; C3-C4-C6-S7 -62°; C4-C6-S7-C8 -71°, 0.87